## Conformers of CP(C)[C@@H](Br)CC=O (computed, gas phase, atoms numbered as in the SMILES, hydrogens last, ±0.4 kJ/mol)

conformer: shape, ΔE (kJ/mol)
1: C1-P2-C4-Br5 -52°; P2-C4-C6-C7 158°; C4-C6-C7-O8 -15°, 0.0
2: C1-P2-C4-Br5 67°; P2-C4-C6-C7 167°; C4-C6-C7-O8 -16°, 5.6
3: C1-P2-C4-Br5 71°; P2-C4-C6-C7 94°; C4-C6-C7-O8 9°, 7.3
4: C1-P2-C4-Br5 68°; P2-C4-C6-C7 180°; C4-C6-C7-O8 146°, 7.6
5: C1-P2-C4-Br5 72°; P2-C4-C6-C7 -49°; C4-C6-C7-O8 134°, 7.8